## Conformers, computed (gas phase, atoms numbered as in the SMILES, hydrogens last, ±0.4 kJ/mol)

### CN[C@@]1(NS(=O)(=O)c2cccc(S(C)(=O)=O)c2)C[C@H]1N(C)C

| conformer | shape | relative energy (kJ/mol) |
| --- | --- | --- |
| 1 | C1-N2-C3-N4 -76°; N2-C3-N4-S5 -57°; C3-N4-S5-O6 -37°; N4-S5-C8-C9 93°; C11-C12-S13-C14 107°; hydrogen bond N2-H···N20 2.26 Å | 0.0 |
| 2 | C1-N2-C3-N4 -61°; N2-C3-N4-S5 -67°; C3-N4-S5-O6 146°; N4-S5-C8-C9 -84°; C11-C12-S13-C14 86° | 14.0 |
| 3 | C1-N2-C3-N4 -82°; N2-C3-N4-S5 99°; C3-N4-S5-O6 -151°; N4-S5-C8-C9 68°; C11-C12-S13-C14 -94°; hydrogen bond N2-H···N20 2.25 Å | 16.0 |
| 4 | C1-N2-C3-N4 56°; N2-C3-N4-S5 77°; C3-N4-S5-O6 56°; N4-S5-C8-C9 101°; C11-C12-S13-C14 95° | 17.1 |
| 5 | C1-N2-C3-N4 56°; N2-C3-N4-S5 67°; C3-N4-S5-O6 -150°; N4-S5-C8-C9 85°; C11-C12-S13-C14 99° | 21.0 |

### CN[C@@]1(O)C[C@@](C=O)(NO)CN1

| conformer | shape | relative energy (kJ/mol) |
| --- | --- | --- |
| 1 | C1-N2-C3-O4 -179°; N2-C3-O4-H17 -45°; C5-C6-C7-O8 124°; C5-C6-N9-O10 171°; C6-N9-O10-H22 95° | 0.0 |
| 2 | C1-N2-C3-O4 -59°; N2-C3-O4-H17 -76°; C5-C6-C7-O8 142°; C5-C6-N9-O10 77°; C6-N9-O10-H22 -129° | 0.0 |
| 3 | C1-N2-C3-O4 -58°; N2-C3-O4-H17 -78°; C5-C6-C7-O8 127°; C5-C6-N9-O10 169°; C6-N9-O10-H22 94° | 1.6 |
| 4 | C1-N2-C3-O4 51°; N2-C3-O4-H17 -80°; C5-C6-C7-O8 142°; C5-C6-N9-O10 77°; C6-N9-O10-H22 -129° | 1.7 |
| 5 | C1-N2-C3-O4 -70°; N2-C3-O4-H17 -42°; C5-C6-C7-O8 104°; C5-C6-N9-O10 43°; C6-N9-O10-H22 124° | 6.8 |